**Electron affinities of radicals (computed, gas phase, 298.15 K, machine-learned potential, ±0.02 eV)**

radical: anion | electron affinity (eV)
- COc1cc(C[NH])c(Cc2ccccc2)o1: COc1cc(C[NH-])c(Cc2ccccc2)o1 | 1.162
- COc1cc(C=O)c([O])o1: COc1cc(C=O)c([O-])o1 | 2.491
- [CH2]S(=O)(=O)c1oc(C(F)(F)F)cc1OC: [CH2-]S(=O)(=O)c1oc(C(F)(F)F)cc1OC | 2.817
- COc1cc([S])c(C(N)=O)o1: COc1cc([S-])c(C(N)=O)o1 | 2.835